## Electron affinities of radicals (computed, gas phase, 298.15 K, ±0.02 eV)

radical,anion,electron affinity (eV)
[NH]Cc1nc(O)c[nH]1,[NH-]Cc1nc(O)c[nH]1,1.483
NCc1nc([O])c[nH]1,NCc1nc([O-])c[nH]1,1.549
CCCC(C[S])N(C)C,CCCC(C[S-])N(C)C,2.118
[CH2]S(=O)CC(=N)N,[CH2-]S(=O)CC(=N)N,2.139
NCC1=NC(O)=C[N]1,NCc1nc(O)c[n-]1,2.304
CS(=O)[CH]C(=N)N,CS(=O)[CH-]C(=N)N,2.319
CS(=O)CC([NH])=N,CS(=O)CC(=N)[NH-],2.448